**Computed electron affinities of radicals (isolated molecules, 298.15 K, ±2 kJ/mol)**

| radical | anion | electron affinity (kJ/mol) |
| --- | --- | --- |
| O=C[CH]C(=O)c1ccc(C(F)(F)F)cc1 | O=C[CH-]C(=O)c1ccc(C(F)(F)F)cc1 | 319.9 |
| CCC1[CH]C(=O)N(OC(C)=O)C1 | CCC1[CH-]C(=O)N(OC(C)=O)C1 | 220.4 |
| [CH2]C(=O)ON1CC(CC)CC1=O | [CH2-]C(=O)ON1CC(CC)CC1=O | 215.2 |
| [C]#CC(=O)C(=CC=C)C(C)(C)C | [C-]#CC(=O)C(=CC=C)C(C)(C)C | 370.5 |
| [O]N=CC(CF)C(Nc1ncon1)c1ncns1 | [O-]N=CC(CF)C(Nc1ncon1)c1ncns1 | 245.3 |
| ON=CC(CF)C([N]c1ncon1)c1ncns1 | ON=CC(CF)C([N-]c1ncon1)c1ncns1 | 311.3 |
| O=C([N]O)Nc1ccco1 | O=C([N-]O)Nc1ccco1 | 223.5 |
| [O]NC(=O)Nc1ccco1 | O=C(N[O-])Nc1ccco1 | 181.9 |
| O=C([N]c1ccco1)NO | O=C([N-]c1ccco1)NO | 250.0 |
| NCC1CCCC1OP([O])(=O)O | NCC1CCCC1OP(=O)([O-])O | 412.9 |
| C1=N[N]N=C1COC1CCCC2(COc3ccccc3)NCSC12 | c1ccc(OCC23CCCC(OCc4cn[n-]n4)C2SCN3)cc1 | 362.8 |